**Computed reaction thermochemistry (gas phase, 298.15 K, from a machine-learned potential, ±0.03 eV)**

reaction,type,ΔH (eV)
NNc1cncc(O)c1 + nitric acid (O[N+](=O)[O-]) ⇌ NNc1cc(O)cnc1[N+](=O)[O-] + water (O),nitration of the aromatic ring with nitric acid,-1.368
NNc1cncc(O)c1 + chlorine (ClCl) ⇌ NNc1cncc(O)c1Cl + hydrogen chloride (Cl),chlorination of the aromatic ring,-1.293
NNc1cncc(O)c1 + nitric acid (O[N+](=O)[O-]) ⇌ NNc1cncc(O)c1[N+](=O)[O-] + water (O),nitration of the aromatic ring with nitric acid,-1.330
NNc1cncc(O)c1 + chlorine (ClCl) ⇌ NNc1cc(O)cnc1Cl + hydrogen chloride (Cl),chlorination of the aromatic ring,-1.373
NNc1cnccn1 + nitric acid (O[N+](=O)[O-]) ⇌ NNc1cnc([N+](=O)[O-])cn1 + water (O),nitration of the aromatic ring with nitric acid,-1.221
NNc1cnccn1 + nitric acid (O[N+](=O)[O-]) ⇌ NNc1cncc([N+](=O)[O-])n1 + water (O),nitration of the aromatic ring with nitric acid,-1.197
NNc1cnccn1 + chlorine (ClCl) ⇌ NNc1cnc(Cl)cn1 + hydrogen chloride (Cl),chlorination of the aromatic ring,-1.262
NNc1cnccn1 + chlorine (ClCl) ⇌ NNc1cncc(Cl)n1 + hydrogen chloride (Cl),chlorination of the aromatic ring,-1.314
NNc1cncn1CO + nitric acid (O[N+](=O)[O-]) ⇌ NNc1cnc([N+](=O)[O-])n1CO + water (O),nitration of the aromatic ring with nitric acid,-1.086
NNc1cncn1CO + nitric acid (O[N+](=O)[O-]) ⇌ NNc1c([N+](=O)[O-])ncn1CO + water (O),nitration of the aromatic ring with nitric acid,-1.430
NNc1cncn1CO + chlorine (ClCl) ⇌ NNc1c(Cl)ncn1CO + hydrogen chloride (Cl),chlorination of the aromatic ring,-1.275
NNc1cncn1CO + chlorine (ClCl) ⇌ NNc1cncn1C(O)Cl + hydrogen chloride (Cl),chlorination of a saturated carbon,-1.299
NNc1cncn1CO + chlorine (ClCl) ⇌ NNc1cnc(Cl)n1CO + hydrogen chloride (Cl),chlorination of the aromatic ring,-1.195
NNc1cncn1CO ⇌ NNc1cncn1C=O + hydrogen ([H][H]),loss of hydrogen from the alcohol,0.596
NNc1cncnc1 + chlorine (ClCl) ⇌ NNc1cnc(Cl)nc1 + hydrogen chloride (Cl),chlorination of the aromatic ring,-1.268
NNc1cncnc1 + nitric acid (O[N+](=O)[O-]) ⇌ NNc1cncnc1[N+](=O)[O-] + water (O),nitration of the aromatic ring with nitric acid,-1.278
NNc1cncnc1 + nitric acid (O[N+](=O)[O-]) ⇌ NNc1cnc([N+](=O)[O-])nc1 + water (O),nitration of the aromatic ring with nitric acid,-1.110
NNc1cncnc1 + chlorine (ClCl) ⇌ NNc1cncnc1Cl + hydrogen chloride (Cl),chlorination of the aromatic ring,-1.400
NNc1cnco1 + chlorine (ClCl) ⇌ NNc1ocnc1Cl + hydrogen chloride (Cl),chlorination of the aromatic ring,-1.137
NNc1cnco1 + nitric acid (O[N+](=O)[O-]) ⇌ NNc1ocnc1[N+](=O)[O-] + water (O),nitration of the aromatic ring with nitric acid,-1.298
NNc1cnco1 + chlorine (ClCl) ⇌ NNc1cnc(Cl)o1 + hydrogen chloride (Cl),chlorination of the aromatic ring,-1.108
NNc1cnco1 + nitric acid (O[N+](=O)[O-]) ⇌ NNc1cnc([N+](=O)[O-])o1 + water (O),nitration of the aromatic ring with nitric acid,-0.894
NNc1cncs1 + nitric acid (O[N+](=O)[O-]) ⇌ NNc1scnc1[N+](=O)[O-] + water (O),nitration of the aromatic ring with nitric acid,-1.427
NNc1cncs1 + chlorine (ClCl) ⇌ NNc1cnc(Cl)s1 + hydrogen chloride (Cl),chlorination of the aromatic ring,-1.166
NNc1cncs1 + nitric acid (O[N+](=O)[O-]) ⇌ NNc1cnc([N+](=O)[O-])s1 + water (O),nitration of the aromatic ring with nitric acid,-1.110
NNc1cncs1 + chlorine (ClCl) ⇌ NNc1scnc1Cl + hydrogen chloride (Cl),chlorination of the aromatic ring,-1.250